## Bond dissociation enthalpy by substituent, computed (isolated molecules, 298.15 K, from a machine-learned potential, ±0.5 kcal/mol)

| substituent | molecule | product | bond dissociation enthalpy (kcal/mol) |
| --- | --- | --- | --- |
| dimethylamino | CN(C)COC(=O)C(O)C(N)=O | CN(C)CO[C]=O + NC(=O)[CH]O | 76.8 |
| fluoro | NC(=O)C(O)C(=O)OCF | NC(=O)[CH]O + O=[C]OCF | 77.5 |
| methyl | CCOC(=O)C(O)C(N)=O | CCO[C]=O + NC(=O)[CH]O | 77.9 |
| methoxy | COCOC(=O)C(O)C(N)=O | COCO[C]=O + NC(=O)[CH]O | 77.9 |
| cyclopropyl | NC(=O)C(O)C(=O)OCC1CC1 | NC(=O)[CH]O + O=[C]OCC1CC1 | 77.9 |
| vinyl | C=CCOC(=O)C(O)C(N)=O | C=CCO[C]=O + NC(=O)[CH]O | 78.1 |
| H | COC(=O)C(O)C(N)=O | CO[C]=O + NC(=O)[CH]O | 78.3 |
| phenyl | NC(=O)C(O)C(=O)OCc1ccccc1 | NC(=O)[CH]O + O=[C]OCc1ccccc1 | 78.4 |
| ethynyl | C#CCOC(=O)C(O)C(N)=O | C#CCO[C]=O + NC(=O)[CH]O | 78.4 |
| chloro | NC(=O)C(O)C(=O)OCCl | NC(=O)[CH]O + O=[C]OCCl | 78.4 |
| isopropyl | CC(C)COC(=O)C(O)C(N)=O | CC(C)CO[C]=O + NC(=O)[CH]O | 78.5 |
| acetoxy | CC(=O)OCOC(=O)C(O)C(N)=O | CC(=O)OCO[C]=O + NC(=O)[CH]O | 78.6 |
| tert-butyl | CC(C)(C)COC(=O)C(O)C(N)=O | CC(C)(C)CO[C]=O + NC(=O)[CH]O | 78.6 |
| bromo | NC(=O)C(O)C(=O)OCBr | NC(=O)[CH]O + O=[C]OCBr | 78.7 |
| cyano | N#CCOC(=O)C(O)C(N)=O | N#CCO[C]=O + NC(=O)[CH]O | 79.6 |
| formyl | NC(=O)C(O)C(=O)OCC=O | NC(=O)[CH]O + O=[C]OCC=O | 80.3 |
| acetyl | CC(=O)COC(=O)C(O)C(N)=O | CC(=O)CO[C]=O + NC(=O)[CH]O | 80.9 |
| carboxy | NC(=O)C(O)C(=O)OCC(=O)O | NC(=O)[CH]O + O=[C]OCC(=O)O | 81.1 |
| hydroxymethyl | NC(=O)C(O)C(=O)OCCO | NC(=O)[CH]O + O=[C]OCCO | 81.2 |
| carbamoyl | NC(=O)COC(=O)C(O)C(N)=O | NC(=O)CO[C]=O + NC(=O)[CH]O | 82.6 |